## Geometry and vibrations (calculated, gas phase, Å, at the energy minimum)

### O=[N+]([O-])c1ccc(/C=C\[C@@H]2C[C@H]2F)cc1, C11H10FNO2

25
C11H10FNO2
O 3.8924 3.3342 -1.2690
N 2.6723 3.3092 -1.1941
O 1.9482 4.2893 -1.2874
C 2.0318 2.0079 -0.9751
C 0.6507 1.9469 -0.8802
C 0.0511 0.7131 -0.6712
C 0.8219 -0.4501 -0.5535
C 0.2275 -1.7772 -0.3471
C -0.8710 -2.0738 0.3639
C -1.6940 -1.1397 1.1510
C -2.7140 -1.6835 2.1410
C -3.1659 -1.0337 0.8906
F -3.7190 0.2119 0.9903
C 2.2127 -0.3479 -0.6825
C 2.8284 0.8766 -0.8847
H 0.0677 2.8488 -0.9790
H -1.0264 0.6529 -0.6291
H 0.7641 -2.6004 -0.8035
H -1.1745 -3.1146 0.3963
H -1.2363 -0.2048 1.4415
H -2.8471 -1.1240 3.0535
H -2.8202 -2.7555 2.2222
H -3.6156 -1.6110 0.0968
H 2.8165 -1.2427 -0.6152
H 3.8989 0.9679 -0.9755

Vibrational wavenumbers, cm⁻¹: 23, 34, 53, 72, 132, 137, 217, 236, 278, 309, 363, 404, 422, 430, 452, 525, 554, 590, 636, 687, 711, 737, 779, 797, 836, 854, 866, 876, 888, 929, 987, 988, 999, 1006, 1033, 1042, 1086, 1104, 1123, 1132, 1137, 1188, 1201, 1221, 1235, 1274, 1318, 1333, 1345, 1385, 1408, 1432, 1463, 1495, 1535, 1581, 1646, 1647, 1689, 3144, 3148, 3168, 3182, 3189, 3195, 3207, 3235, 3235, 3249
Zero-point energy: 501.3 kJ/mol
Entropy at 298.15 K (vibrations below 60 cm^-1 counted as 60): 479.5 J/(mol K)
Rotational constants (GHz): 1.309, 0.265, 0.227

### C#CC/C(CC(F)(F)F)=N/O, C6H6F3NO

17
C6H6F3NO
C -0.5490 1.6326 2.7569
C -0.5959 1.5620 1.5552
C -0.6387 1.4419 0.0977
C -0.6161 0.0027 -0.3467
C 0.5075 -0.8958 0.0826
C 1.7302 -0.7473 -0.7877
F 2.6972 -1.5807 -0.3924
F 1.4743 -1.0067 -2.0704
F 2.2331 0.4964 -0.7302
N -1.6017 -0.3670 -1.0699
O -1.5019 -1.7060 -1.4554
H -0.5161 1.7124 3.8150
H -1.5433 1.9034 -0.2938
H 0.2188 1.9664 -0.3273
H 0.8049 -0.6500 1.1008
H 0.1985 -1.9357 0.0364
H -2.3018 -1.8287 -1.9709

Vibrational wavenumbers, cm⁻¹: 30, 45, 78, 120, 151, 258, 284, 299, 336, 377, 407, 422, 454, 534, 543, 551, 648, 653, 668, 714, 836, 876, 933, 952, 962, 1014, 1118, 1187, 1227, 1270, 1292, 1322, 1334, 1396, 1420, 1471, 1479, 1713, 2179, 3057, 3090, 3116, 3160, 3462, 3845
Zero-point energy: 306.8 kJ/mol
Entropy at 298.15 K (vibrations below 60 cm^-1 counted as 60): 434.9 J/(mol K)
Rotational constants (GHz): 1.337, 0.863, 0.621